Reaction enthalpies from bond strengths, computed (gas phase, 298.15 K, bond dissociation enthalpies in kJ/mol, machine-learned potential, ±2 kJ/mol)

CS(=O)CN=C=S + chlorine, ClCl → CS(=O)C(Cl)N=C=S + hydrogen chloride, Cl: ΔH -108.1 kJ/mol
  broken: C-H in CS(=O)CN=C=S 374.4, Cl-Cl in chlorine, ClCl 242.0
  formed: C-Cl in CS(=O)C(Cl)N=C=S 293.4, H-Cl in hydrogen chloride, Cl 431.1